Effects of one substituent, calculated (gas phase, 298.15 K, ±2 kJ/mol):

Bond dissociation enthalpy

substituent: molecule; product; bond dissociation enthalpy (kJ/mol)
2-oxopropyl: CC(=O)CCC(C=O)CC(C)=O; CC(=O)CCC([C]=O)CC(C)=O + [H]; 373
methylthio: CSCC(C=O)CC(C)=O; CSCC([C]=O)CC(C)=O + [H]; 374
formyl: CC(=O)CC(C=O)CC=O; CC(=O)CC([C]=O)CC=O + [H]; 375
2-furyl: CC(=O)CC(C=O)Cc1ccco1; CC(=O)CC([C]=O)Cc1ccco1 + [H]; 377
H: CC(=O)CC(C)C=O; CC(=O)CC(C)[C]=O + [H]; 377
acetamido: CC(=O)CC(C=O)CNC(C)=O; CC(=O)CC([C]=O)CNC(C)=O + [H]; 379

substituent: molecule; product; bond dissociation enthalpy (kJ/mol)
hydroxy: O=C(NO)N[N+](=O)[O-]; O=[C]N[N+](=O)[O-] + [NH]O; 328
propynyl: CC#CNC(=O)N[N+](=O)[O-]; CC#C[NH] + O=[C]N[N+](=O)[O-]; 333
acetoxy: CC(=O)ONC(=O)N[N+](=O)[O-]; CC(=O)O[NH] + O=[C]N[N+](=O)[O-]; 339
4-aminophenyl: Nc1ccc(NC(=O)N[N+](=O)[O-])cc1; [NH]c1ccc(N)cc1 + O=[C]N[N+](=O)[O-]; 353
dimethylphosphino: CP(C)NC(=O)N[N+](=O)[O-]; CP(C)[NH] + O=[C]N[N+](=O)[O-]; 379
ethyl: CCNC(=O)N[N+](=O)[O-]; CC[NH] + O=[C]N[N+](=O)[O-]; 424
acetyl: CC(=O)NC(=O)N[N+](=O)[O-]; CC([NH])=O + O=[C]N[N+](=O)[O-]; 427
H: NC(=O)N[N+](=O)[O-]; [NH2] + O=[C]N[N+](=O)[O-]; 431

Proton affinity

substituent: molecule; product; proton affinity (kJ/mol)
difluoromethyl: CC(=S)OCC(F)F; CC(=S)[OH+]CC(F)F; 715
cyanomethyl: CC(=S)OCCC#N; CC(=S)[OH+]CCC#N; 720
mercapto: CC(=S)OCS; CC(=S)[OH+]CS; 731
ethynyl: C#CCOC(C)=S; C#CC[OH+]C(C)=S; 734
fluoromethyl: CC(=S)OCCF; CC(=S)[OH+]CCF; 737
carboxy: CC(=S)OCC(=O)O; CC(=S)[OH+]CC(=O)O; 744
chloromethyl: CC(=S)OCCCl; CC(=S)[OH+]CCCl; 745
methyl: CCOC(C)=S; CC[OH+]C(C)=S; 747
propynyl: CC#CCOC(C)=S; CC#CC[OH+]C(C)=S; 753
ethyl: CCCOC(C)=S; CCC[OH+]C(C)=S; 754
isopropenyl: C=C(C)COC(C)=S; C=C(C)C[OH+]C(C)=S; 758
4-fluorophenyl: CC(=S)OCc1ccc(F)cc1; CC(=S)[OH+]Cc1ccc(F)cc1; 761
methoxycarbonyl: COC(=O)COC(C)=S; COC(=O)C[OH+]C(C)=S; 761
cyclobutyl: CC(=S)OCC1CCC1; CC(=S)[OH+]CC1CCC1; 762
cyclopropyl: CC(=S)OCC1CC1; CC(=S)[OH+]CC1CC1; 766
2-thienyl: CC(=S)OCc1cccs1; CC(=S)[OH+]Cc1cccs1; 766
trimethylsilyl: CC(=S)OC[Si](C)(C)C; CC(=S)[OH+]C[Si](C)(C)C; 770
dihydroxyboryl: CC(=S)OCB(O)O; CC(=S)[OH+]CB(O)O; 771
benzyl: CC(=S)OCCc1ccccc1; CC(=S)[OH+]CCc1ccccc1; 781
methoxymethyl: COCCOC(C)=S; COCC[OH+]C(C)=S; 783